Deprotonation enthalpies (calculated, gas phase, 298.15 K, ±1.8 kJ/mol):

**NC(=O)C1CS1**

ion formed: atom, deprotonation enthalpy (kJ/mol)
[NH-]C(=O)C1CS1: N, 1489
NC(=O)[C-]1CS1: C, 1564

**NCC1CS1**

[NH-]CC1CS1: N, 1618

**O=C(O)C1CS1**

O=C([O-])C1CS1: O, 1413
O=C(O)[C-]1CS1: C, 1540

**O=C(O)CC1CS1**

O=C([O-])CC1CS1: O, 1417

**O=CC1CS1**

O=C[C-]1CS1: C, 1537